Effects of one substituent (computed, isolated molecules, 298.15 K, machine-learned potential, ±2 kJ/mol):

Bond dissociation enthalpy

substituent  molecule                    product                               bond dissociation enthalpy (kJ/mol)
methyl       CCC(=O)N(C)CNC(C)=O         [CH2]N(CNC(C)=O)C(=O)CC + [H]         388
tert-butyl   CC(=O)NCN(C)C(=O)CC(C)(C)C  [CH2]N(CNC(C)=O)C(=O)CC(C)(C)C + [H]  390
phenyl       CC(=O)NCN(C)C(=O)Cc1ccccc1  [CH2]N(CNC(C)=O)C(=O)Cc1ccccc1 + [H]  391
methoxy      COCC(=O)N(C)CNC(C)=O        [CH2]N(CNC(C)=O)C(=O)COC + [H]        392
ethynyl      C#CCC(=O)N(C)CNC(C)=O       C#CCC(=O)N([CH2])CNC(C)=O + [H]       392
hydroxy      CC(=O)NCN(C)C(=O)CO         [CH2]N(CNC(C)=O)C(=O)CO + [H]         393
carboxy      CC(=O)NCN(C)C(=O)CC(=O)O    [CH2]N(CNC(C)=O)C(=O)CC(=O)O + [H]    394
acetyl       CC(=O)CC(=O)N(C)CNC(C)=O    [CH2]N(CNC(C)=O)C(=O)CC(C)=O + [H]    395

Deprotonation enthalpy

substituent      molecule              product                   deprotonation enthalpy (kJ/mol)
nitro            O=CCC#CC[N+](=O)[O-]  O=CCC#C[CH-][N+](=O)[O-]  1403
cyano            N#CCC#CCC=O           N#C[CH-]C#CCC=O           1442
acetyl           CC(=O)CC#CCC=O        CC(=O)[CH-]C#CCC=O        1445
methylsulfonyl   CS(=O)(=O)CC#CCC=O    CS(=O)(=O)[CH-]C#CCC=O    1448
carboxy          O=CCC#CCC(=O)O        O=CCC#C[CH-]C(=O)O        1449
methoxycarbonyl  COC(=O)CC#CCC=O       COC(=O)[CH-]C#CCC=O       1458
carbamoyl        NC(=O)CC#CCC=O        NC(=O)[CH-]C#CCC=O        1477

substituent     molecule                       product                            deprotonation enthalpy (kJ/mol)
methylsulfonyl  CS(=O)(=O)COC(=O)C(N)C(F)(F)F  CS(=O)(=O)COC(=O)C([NH-])C(F)(F)F  1496
acetamido       CC(=O)NCOC(=O)C(N)C(F)(F)F     CC(=O)NCOC(=O)C([NH-])C(F)(F)F     1505
carboxy         NC(C(=O)OCC(=O)O)C(F)(F)F      [NH-]C(C(=O)OCC(=O)O)C(F)(F)F      1532
aminomethyl     NCCOC(=O)C(N)C(F)(F)F          [NH-]C(C(=O)OCCN)C(F)(F)F          1537
hydroxymethyl   NC(C(=O)OCCO)C(F)(F)F          [NH-]C(C(=O)OCCO)C(F)(F)F          1547
methoxy         COCOC(=O)C(N)C(F)(F)F          COCOC(=O)C([NH-])C(F)(F)F          1549
amino           NCOC(=O)C(N)C(F)(F)F           [NH-]C(C(=O)OCN)C(F)(F)F           1565
methyl          CCOC(=O)C(N)C(F)(F)F           CCOC(=O)C([NH-])C(F)(F)F           1570